**Calculated enthalpies of isomers (gas phase, 298.15 K, from a machine-learned potential, ±0.2 kcal/mol)**

C9H17NOSi:

isomer: enthalpy above the lowest of these (kcal/mol)
C=CC/C=N/C(=O)C[Si](C)(C)C: 0.0
C=CC/C=N\C(=O)C[Si](C)(C)C: 0.8

C9H13NS:

C#C/C=C\S[C@H](C=C)N(C)C: 0.0
C#C/C=C/S[C@H](C=C)N(C)C: 0.6

C7H12O2S2:

CS[C@H]1C[C@@H]1/C=C/S(C)(=O)=O: 0.0
CS[C@H]1C[C@H]1/C=C/S(C)(=O)=O: 0.3
CS[C@H]1C[C@@H]1/C=C\S(C)(=O)=O: 1.4
CS[C@H]1C[C@H]1/C=C\S(C)(=O)=O: 2.2